## Dissociation curves (computed, isolated molecules, molecules kept rigid in the shapes that they have in contact, zero with the same shapes far apart, from a machine-learned potential, ±0.1 kcal/mol)

### CC#COC and water, O, C···H

distance (Å)  energy (kcal/mol)
1.92          -2.3
2.12          -4.6
2.32          -5.1
2.52          -4.8
2.72          -4.2
3.02          -3.2
3.32          -2.4
3.82          -1.4
4.32          -0.8
5.32          -0.3
6.32          -0.2
8.32          -0.1

### CS[C@@H](C)F and acetaldehyde, CC=O, S···C

distance (Å)  energy (kcal/mol)
2.94          -2.5
3.14          -4.5
3.34          -4.9
3.54          -4.7
3.74          -4.1
4.04          -3.2
4.34          -2.4
4.84          -1.4
5.34          -0.9
6.34          -0.4
7.34          -0.2
9.34          -0.1

### SC1CC1 and c1cnc[nH]1, S···H

distance (Å)  energy (kcal/mol)
2.11          -2.6
2.31          -4.7
2.51          -5.2
2.71          -4.9
2.91          -4.3
3.21          -3.3
3.51          -2.5
4.01          -1.5
4.51          -0.9
5.51          -0.4
6.51          -0.2
8.51          -0.1

### C[C@@H](F)S and chloroform, ClC(Cl)Cl, S···Cl

distance (Å)  energy (kcal/mol)
3.60          -1.6
3.80          -4.2
4.00          -4.7
4.20          -4.4
4.40          -3.8
4.70          -2.9
5.00          -2.1
5.50          -1.2
6.00          -0.8
7.00          -0.3
8.00          -0.2
10.00         -0.1

### C=CCSC and benzonitrile, N#Cc1ccccc1, S···H

distance (Å)  energy (kcal/mol)
2.45          -3.5
2.65          -5.0
2.85          -5.3
3.05          -5.1
3.25          -4.6
3.55          -3.7
3.85          -2.9
4.35          -1.9
4.85          -1.2
5.85          -0.6
6.85          -0.3
8.85          -0.1

### water, O and methane, C, H···C

distance (Å)  energy (kcal/mol)
2.15          -0.1
2.35          -0.8
2.55          -1.0
2.75          -0.9
2.95          -0.8
3.25          -0.5
3.55          -0.4
4.05          -0.2
4.55          -0.1
5.55          0.0
6.55          0.0
8.55          0.0